Molecules relaxed and distorted: calculated positions (Å); atoms in the order of the SMILES, hydrogens last

C=CC[C@@](N)([SiH3])C#N

Relaxed:
atom x y z
C1 0.84 -2.63 -0.45
C2 -0.17 -1.84 -0.11
C3 -0.41 -0.49 -0.72
C4 -0.15 0.65 0.29
N5 1.27 0.62 0.68
Si6 -0.45 2.33 -0.54
C7 -1.06 0.51 1.44
N8 -1.78 0.43 2.35
H9 1.55 -2.34 -1.22
H10 0.98 -3.59 0.02
H11 -0.87 -2.15 0.66
H12 -1.43 -0.41 -1.07
H13 0.27 -0.33 -1.56
H14 1.45 1.29 1.42
H15 1.51 -0.30 1.03
H16 0.02 3.39 0.37
H17 0.32 2.35 -1.80
H18 -1.89 2.49 -0.81

3.94 eV higher:
atom x y z
C1 0.77 -2.78 -0.37
C2 -0.14 -1.91 -0.04
C3 -0.41 -0.49 -0.82
C4 -0.07 0.69 0.17
N5 1.24 0.56 0.77
Si6 -0.42 2.21 -0.61
C7 -1.03 0.50 1.34
N8 -1.70 0.49 2.46
H9 1.47 -2.21 -1.33
H10 1.15 -3.64 0.04
H11 -0.81 -2.24 0.71
H12 -1.32 -0.42 -0.96
H13 0.26 -0.28 -1.56
H14 1.48 1.17 1.46
H15 1.51 -0.32 1.06
H16 0.13 3.37 0.28
H17 0.26 2.33 -1.83
H18 -1.87 2.52 -0.78

Nc1cccc(/C=C/S)c1

Relaxed:
atom x y z
N1 -1.15 1.78 -2.47
C2 -0.38 0.91 -1.69
C3 0.81 0.37 -2.19
C4 1.59 -0.44 -1.39
C5 1.22 -0.72 -0.08
C6 0.04 -0.19 0.44
C7 -0.42 -0.43 1.81
C8 0.27 -1.08 2.76
S9 -0.25 -1.39 4.40
C10 -0.75 0.62 -0.38
H11 -1.05 1.65 -3.46
H12 -2.12 1.81 -2.21
H13 1.11 0.59 -3.21
H14 2.51 -0.86 -1.78
H15 1.84 -1.37 0.52
H16 -1.40 -0.03 2.06
H17 1.25 -1.49 2.56
H18 -1.44 -0.79 4.31
H19 -1.67 1.05 0.02

4.28 eV higher:
atom x y z
N1 -1.23 1.83 -2.51
C2 -0.42 0.89 -1.69
C3 0.90 0.26 -2.14
C4 1.50 -0.46 -1.36
C5 1.16 -0.77 0.04
C6 -0.01 -0.37 0.55
C7 -0.31 -0.38 1.85
C8 0.12 -1.20 2.69
S9 -0.27 -1.35 4.38
C10 -0.81 0.52 -0.36
H11 -1.03 1.74 -3.42
H12 -2.12 1.78 -2.15
H13 1.07 0.54 -3.16
H14 2.63 -0.81 -1.70
H15 1.77 -1.31 0.61
H16 -1.36 -0.07 2.03
H17 1.30 -1.41 2.60
H18 -1.36 -0.83 4.20
H19 -1.67 1.11 -0.04

C=C(C)[C@@H]1COCO1

Relaxed:
atom x y z
C1 -2.26 0.87 0.30
C2 -1.13 0.35 -0.19
C3 -0.85 0.23 -1.66
C4 -0.06 -0.13 0.74
C5 1.27 0.66 0.63
O6 2.14 -0.22 -0.05
C7 1.73 -1.49 0.38
O8 0.33 -1.47 0.40
H9 -2.43 0.92 1.37
H10 -3.02 1.26 -0.35
H11 0.09 0.72 -1.91
H12 -1.65 0.68 -2.24
H13 -0.75 -0.81 -1.94
H14 -0.43 -0.11 1.77
H15 1.17 1.57 0.06
H16 1.66 0.89 1.63
H17 2.12 -1.68 1.39
H18 2.07 -2.24 -0.32

0.36 eV higher:
atom x y z
C1 -2.26 0.87 0.30
C2 -1.13 0.35 -0.19
C3 -0.85 0.23 -1.66
C4 -0.06 -0.13 0.74
C5 1.27 0.66 0.63
O6 2.14 -0.22 -0.05
C7 1.73 -1.49 0.38
O8 0.33 -1.47 0.40
H9 -2.43 0.92 1.37
H10 -3.02 1.26 -0.35
H11 0.09 0.72 -1.91
H12 -1.65 0.68 -2.24
H13 -0.75 -0.81 -1.94
H14 -0.43 -0.11 1.77
H15 1.17 1.57 0.06
H16 1.61 0.86 1.50
H17 2.12 -1.68 1.39
H18 2.07 -2.24 -0.32

C#C[C@@H]1CC(=O)NC1=O

Relaxed:
atom x y z
C1 -2.88 0.21 -0.59
C2 -1.73 0.43 -0.33
C3 -0.33 0.67 -0.03
C4 0.66 0.04 -1.02
C5 1.70 -0.66 -0.17
O6 2.71 -1.20 -0.54
N7 1.26 -0.61 1.14
C8 0.08 0.09 1.34
O9 -0.49 0.22 2.38
H10 -3.90 0.03 -0.81
H11 -0.16 1.75 0.06
H12 1.15 0.77 -1.67
H13 0.18 -0.70 -1.65
H14 1.76 -1.05 1.90

1.91 eV higher:
atom x y z
C1 -2.93 0.25 -0.53
C2 -1.69 0.46 -0.30
C3 -0.44 0.71 -0.13
C4 0.70 0.04 -1.03
C5 1.70 -0.64 -0.24
O6 2.74 -1.20 -0.49
N7 1.25 -0.63 1.16
C8 0.08 0.07 1.42
O9 -0.47 0.14 2.40
H10 -3.95 0.04 -0.76
H11 -0.17 1.69 0.03
H12 1.13 0.76 -1.70
H13 0.26 -0.65 -1.66
H14 1.78 -1.07 1.91